Bonds broken and formed, computed (gas phase, 298.15 K, bond dissociation enthalpies in kJ/mol, ±2 kJ/mol)

CCC(=N)N + ammonia (N) → hydrazine (NN) + CCC=N; broken N-C in CCC(=N)N 400.7, N-H in ammonia (N) 448.6; formed N-N in hydrazine (NN) 273.5, C-H in CCC=N 397.2; ΔH 849.3 - 670.7 = 178.6 kJ/mol

C=Cc1cccc(NCC)c1 + hydrogen peroxide (OO) → C=Cc1cccc(NCO)c1 + methanol (CO); broken C-C in C=Cc1cccc(NCC)c1 340.2, O-O in hydrogen peroxide (OO) 209.5; formed C-O in C=Cc1cccc(NCO)c1 376.1, C-O in methanol (CO) 384.1; ΔH 549.7 - 760.2 = -210.5 kJ/mol